Computed tautomers (isolated molecules, 298.15 K, from a machine-learned potential, ±2 kJ/mol):

tautomer A: tautomer B; ΔH (A to B) (kJ/mol); ΔG (A to B) (kJ/mol)
- COc1cc(N(C)C)n[nH]1: COc1cc(N(C)C)[nH]n1; -1.9; -2.4
- CN(C)C(O)CC=C1C=CC(=N)C=C1: CN(C)C(O)C=Cc1ccc(N)cc1; -72.6; -74.5
- C=Cc1cccc(NC(O)=CC(=C)O)c1: C=Cc1cccc(NC(=O)CC(C)=O)c1; -122.3; -124.5
- C=Cc1cccc(N=C(O)C=C(C)O)c1: C=Cc1cccc(NC(=O)CC(C)=O)c1; -43.7; -47.6
- C=Cc1cccc(N=C(O)CC(=C)O)c1: C=Cc1cccc(NC(=O)CC(C)=O)c1; -95.1; -98.0
- C=Cc1cccc(NC(=O)C=C(C)O)c1: C=Cc1cccc(NC(=O)CC(C)=O)c1; 1.9; -2.0
- COC(N)=C(O)OC[N+](=O)[O-]: COC(N)C(=O)OC[N+](=O)[O-]; -94.1; -93.7
- COC(N)=C(O)OC=[N+]([O-])O: COC(N)C(=O)OC[N+](=O)[O-]; -154.6; -152.4
- COC(=N)C(O)OC=[N+]([O-])O: COC(N)C(=O)OC[N+](=O)[O-]; -89.0; -89.9
- COC(=N)C(O)OC[N+](=O)[O-]: COC(N)C(=O)OC[N+](=O)[O-]; -31.7; -33.1